**Isomers (calculated, isolated molecules, 298.15 K)**

C9H15OPS (±2 kJ/mol):

isomer                            relative enthalpy (kJ/mol)
CP(C)C[C@@H](CO)c1cccs1           0
CP(C)[C@@H](CO)Cc1cccs1           10
C=C[C@@H](S/C=C/C(C)=O)P(C)C      84
C=C[C@@H](S/C=C/P(C)C)[C@@H]1CO1  217

C6H11N3O2 (±0.9 kJ/mol):

isomer                  relative enthalpy (kJ/mol)
CN(/C=C/C(N)=O)CC(N)=O  0
CN(/C=C\C(N)=O)CC(N)=O  3

C6H11BO3 (±0.8 kJ/mol):

isomer            relative enthalpy (kJ/mol)
C=CCOC/C=C\B(O)O  0
C=CCOC/C=C/B(O)O  3

C10H9BrO (±0.9 kJ/mol):

isomer                 relative enthalpy (kJ/mol)
O=C(/C=C/Br)Cc1ccccc1  0
O=C(/C=C\Br)Cc1ccccc1  13